# Deprotonation enthalpies of C=C=CCN (calculated, isolated molecules, 298.15 K, from a machine-learned potential, ±0.4 kcal/mol)

ion formed,atom,deprotonation enthalpy (kcal/mol)
C=C=CC[NH-],N,391.6